# Isomers, computed (isolated molecules, 298.15 K, from a machine-learned potential, ±1 kJ/mol)

## C13H26N2O2Si

isomer	ΔH relative to the lowest isomer listed (kJ/mol)
C[Si](C)(C)[C@@H]1NCO[C@@]2(N)CCC[C@@H]3CCO[C@]312	0.0
C[Si](C)(C)[C@@H]1NCO[C@@]2(N)CCC[C@H]3CCO[C@@]312	41.4
C[Si](C)(C)[C@@H]1NCO[C@]2(N)CCC[C@@H]3CCO[C@]312	28.6
C[Si](C)(C)[C@@H]1NCO[C@@]2(N)CCC[C@H]3CCO[C@]312	31.1

## C12H10FN

isomer	ΔH relative to the lowest isomer listed (kJ/mol)
C=C(/C=C/c1ccc(C#N)cc1)CF	0.0
C=C(/C=C\c1ccc(C#N)cc1)CF	19.8

## C5H5N5O

isomer	ΔH relative to the lowest isomer listed (kJ/mol)
NC#C/C(=N\O)n1cnnc1	0.0
NC#C/C(=N/O)n1cnnc1	8.9